Calculated isomers (gas phase, 298.15 K)

C7H13NO (±1.7 kJ/mol)

isomer                   relative enthalpy (kJ/mol)
C=CN(C)CCC(C)=O          0.0
C=CC/C=C/N(C)CO          63.8
C/C(=C/N(C)C)[C@@H]1CO1  130.0
CO[C@@H]1C[N@@]1C1CCC1   157.8

C10H20O (±0.9 kJ/mol)

isomer                       relative enthalpy (kJ/mol)
CC(C)[C@@H]1CCC[C@H](CO)C1   0.0
CC(C)[C@@H]1CCC[C@@H](CO)C1  7.2

C5H6FNOS (±1.7 kJ/mol)

isomer         relative enthalpy (kJ/mol)
N#CCSC(=O)CCF  0.0
N#CCCC(=S)OCF  35.9
N#CCC(=S)OCCF  54.9
N#CCCOC(=S)CF  59.1

C11H21N3O3 (±1.1 kJ/mol)

isomer                                             relative enthalpy (kJ/mol)
CCO[C@@]1(O[C@@H]2[C@@H]3NCC[C@@H]3C[C@@H]2NN)CO1  0.0
CCO[C@@]1(O[C@@H]2[C@H]3NCC[C@@H]3C[C@@H]2NN)CO1   39.8
CCO[C@@]1(O[C@@H]2[C@@H]3NCC[C@H]3C[C@H]2NN)CO1    42.4
CCO[C@@]1(O[C@@H]2[C@@H]3NCC[C@H]3C[C@@H]2NN)CO1   49.8

C7H13OPS (±0.8 kJ/mol)

isomer                   relative enthalpy (kJ/mol)
C=C[C@@H](O)S/C=C/P(C)C  0.0
C=C[C@@H](O)S/C=C\P(C)C  4.3

C15H22N4S2 (±1.3 kJ/mol)

isomer                                                    relative enthalpy (kJ/mol)
C[C@@]1(C#N)SCCC[C@@]1(C#N)N[C@@H]1C[C@@H]2CCCS[C@@H]2N1  0.0
C[C@@]1(C#N)SCCC[C@]1(C#N)N[C@@H]1C[C@H]2CCCS[C@@H]2N1    3.1
C[C@@]1(C#N)SCCC[C@@]1(C#N)N[C@H]1C[C@@H]2CCCS[C@@H]2N1   8.4
C[C@@]1(C#N)SCCC[C@@]1(C#N)N[C@@H]1C[C@@H]2CCCS[C@H]2N1   8.7